Calculated positions (bohr) and forces (hartree/bohr, ±0.00018), a distorted molecule. Atoms in the order of the SMILES, hydrogens last

C=CCN/C=C/CC(C)=O

Energy above the relaxed shape: 0.0507 hartree

atom x y z Fx Fy Fz
C1 -7.464 3.935 0.739 -0.0008 0.0009 -0.0002
C2 -5.338 3.573 -0.555 0.0007 -0.0004 0.0001
C3 -3.481 1.527 0.031 -0.0007 -0.0004 -0.0002
N4 -1.043 2.618 0.646 0.0006 -0.0009 0.0006
C5 0.932 1.016 1.265 0.0011 0.0007 0.0000
C6 0.991 -1.501 0.972 -0.0021 0.0004 -0.0016
C7 3.317 -3.039 1.497 -0.0006 -0.0145 -0.0066
C8 4.314 -4.167 -0.948 -0.0271 -0.1300 -0.0351
C9 5.830 -2.432 -2.623 -0.0054 -0.0151 -0.0002
O10 3.771 -6.767 -1.646 0.0333 0.1604 0.0429
H11 -7.963 2.728 2.310 -0.0001 -0.0003 0.0003
H12 -8.764 5.434 0.252 0.0004 -0.0005 0.0002
H13 -4.860 4.807 -2.117 0.0000 0.0002 -0.0003
H14 -4.200 0.324 1.560 0.0001 0.0002 0.0000
H15 -3.226 0.320 -1.625 0.0001 0.0001 -0.0001
H16 -1.163 4.156 1.759 0.0001 0.0002 0.0001
H17 2.582 1.990 1.993 -0.0003 0.0000 -0.0003
H18 -0.640 -2.513 0.268 0.0005 -0.0003 0.0002
H19 2.901 -4.603 2.770 -0.0003 0.0007 0.0006
H20 4.764 -1.841 2.349 0.0012 -0.0006 -0.0015
H21 4.862 -0.629 -2.845 -0.0014 -0.0007 0.0009
H22 6.142 -3.311 -4.449 0.0006 0.0006 -0.0005
H23 7.647 -2.053 -1.725 0.0000 -0.0008 0.0008